**Calculated conformers (gas phase, atoms numbered as in the SMILES, hydrogens last, ±0.4 kJ/mol)**

C=C[C@@H](OC/C=C\C(C)=O)C(C)(C)C:

conformer: shape, energy above the lowest (kJ/mol)
1: C1-C2-C3-O4 122°; C2-C3-O4-C5 -72°; C3-O4-C5-C6 -179°; O4-C5-C6-C7 178°; C6-C7-C8-C9 -180°, 0.0
2: C1-C2-C3-O4 119°; C2-C3-O4-C5 -67°; C3-O4-C5-C6 98°; O4-C5-C6-C7 -176°; C6-C7-C8-C9 177°, 6.2
3: C1-C2-C3-O4 114°; C2-C3-O4-C5 -82°; C3-O4-C5-C6 -83°; O4-C5-C6-C7 124°; C6-C7-C8-C9 170°, 6.4

FC(F)CC=C=COc1ccccc1:

1: F1-C2-C4-C5 -179°; C2-C4-C5-C6 105°; C6-C7-O8-C9 5°; C7-O8-C9-C10 95°, 0.0
2: F1-C2-C4-C5 -179°; C2-C4-C5-C6 111°; C6-C7-O8-C9 9°; C7-O8-C9-C10 82°, 0.3
3: F1-C2-C4-C5 179°; C2-C4-C5-C6 115°; C6-C7-O8-C9 -148°; C7-O8-C9-C10 23°, 5.8
4: F1-C2-C4-C5 58°; C2-C4-C5-C6 127°; C6-C7-O8-C9 5°; C7-O8-C9-C10 70°, 7.6
5: F1-C2-C4-C5 58°; C2-C4-C5-C6 122°; C6-C7-O8-C9 143°; C7-O8-C9-C10 158°, 7.9

C#C/C=C/O[C@@H](C#C)C=C:

1: C3-C4-O5-C6 -4°; C4-O5-C6-C7 73°; O5-C6-C9-C10 -128°, 0.0
2: C3-C4-O5-C6 -3°; C4-O5-C6-C7 73°; O5-C6-C9-C10 123°, 1.2
3: C3-C4-O5-C6 -4°; C4-O5-C6-C7 73°; O5-C6-C9-C10 2°, 1.8
4: C3-C4-O5-C6 180°; C4-O5-C6-C7 -62°; O5-C6-C9-C10 -128°, 2.5
5: C3-C4-O5-C6 2°; C4-O5-C6-C7 161°; O5-C6-C9-C10 130°, 5.3

18
C#C/C=C/O[C@@H](C#C)C=C conformer 1, 0.0 kJ/mol
C -2.5055 -2.8444 2.5455
C -1.8191 -2.1356 1.8488
C -1.0283 -1.3076 1.0035
C 0.0406 -0.6617 1.4950
O 0.9027 0.1366 0.8293
C 0.7254 0.2570 -0.5851
C -0.4465 1.0725 -0.9124
C -1.4121 1.7393 -1.1829
C 2.0152 0.8098 -1.1198
C 2.1203 1.8751 -1.9066
H -3.1064 -3.4629 3.1640
H -1.3372 -1.2054 -0.0262
H 0.3160 -0.7383 2.5366
H 0.5773 -0.7507 -0.9899
H -2.2678 2.3256 -1.4109
H 2.8906 0.2501 -0.8164
H 1.2496 2.4406 -2.2067
H 3.0852 2.1999 -2.2659

18
C#C/C=C/O[C@@H](C#C)C=C conformer 2, 1.2 kJ/mol
C -2.7861 -3.5138 0.1236
C -2.0304 -2.5723 0.0857
C -1.1171 -1.4812 0.0606
C -1.4426 -0.3356 -0.5584
O -0.7039 0.7907 -0.6498
C 0.5503 0.8064 0.0351
C 1.5370 -0.0404 -0.6474
C 2.3665 -0.7123 -1.2053
C 1.0000 2.2350 0.0741
C 1.2662 2.8718 1.2099
H -3.4530 -4.3387 0.1520
H -0.1572 -1.6237 0.5342
H -2.3903 -0.2151 -1.0619
H 0.4012 0.4420 1.0556
H 3.0917 -1.3106 -1.6990
H 1.1064 2.7196 -0.8876
H 1.1595 2.3806 2.1678
H 1.6018 3.8978 1.2107

18
C#C/C=C/O[C@@H](C#C)C=C conformer 3, 1.8 kJ/mol
C 0.5361 -4.2830 -1.1400
C 0.3272 -3.1228 -0.8773
C 0.0494 -1.7589 -0.5807
C 0.9972 -0.9744 -0.0453
O 0.9030 0.3351 0.2712
C -0.3046 0.9994 -0.0669
C -1.4119 0.5983 0.8122
C -2.3319 0.2955 1.5279
C -0.0787 2.4838 0.0143
C 1.0854 3.0531 0.3064
H 0.7255 -5.3021 -1.3667
H -0.9484 -1.3977 -0.7809
H 1.9801 -1.3555 0.1888
H -0.5681 0.7377 -1.0984
H -3.1363 0.0211 2.1645
H -0.9590 3.0798 -0.1880
H 1.9631 2.4618 0.5169
H 1.1719 4.1286 0.3420

18
C#C/C=C/O[C@@H](C#C)C=C conformer 4, 2.5 kJ/mol
C 0.8486 1.3590 3.9658
C 0.9532 1.4774 2.7680
C 1.0963 1.6480 1.3644
C 0.5615 0.7821 0.4960
O 0.7074 0.9663 -0.8398
C 0.0887 -0.0337 -1.6628
C 0.6687 -1.3569 -1.4187
C 1.1540 -2.4374 -1.2007
C -1.4076 0.0116 -1.5112
C -2.1800 -1.0327 -1.2273
H 0.7546 1.2508 5.0171
H 1.6519 2.5001 0.9979
H 0.0003 -0.0870 0.8148
H 0.3530 0.2802 -2.6724
H 1.5927 -3.3862 -1.0132
H -1.8332 0.9971 -1.6544
H -1.7595 -2.0179 -1.0815
H -3.2507 -0.9207 -1.1419